Geometry of OB(O)/C=C\[C@@H](O)CCl, C4H8BClO3, computed (isolated molecules, Å, at the energy minimum)

17
C4H8BClO3
C 1.178 1.017 0.199
O -0.309 -1.673 0.134
C 0.018 0.659 0.771
Cl -3.130 1.005 0.962
H -2.819 -1.302 0.631
H -1.193 -0.131 -0.815
H -0.298 1.130 1.697
H 0.212 -1.799 0.932
O 1.440 -0.670 -1.762
H 0.865 -1.225 -1.217
O 2.651 1.336 -1.786
B 1.759 0.509 -1.169
H -1.970 -0.708 2.075
C -0.924 -0.377 0.213
C -2.196 -0.509 1.030
H 2.962 0.958 -2.612
H 1.752 1.778 0.717

Rotational constants (GHz): 2.659, 0.630, 0.558